**Calculated bond dissociation enthalpies of NC(=O)C1CCCC(Br)C1 (isolated molecules, 298.15 K, some bonds left out, ±0.5 kcal/mol)**

| bond | radicals formed | bond dissociation enthalpy (kcal/mol) |
| --- | --- | --- |
| N-H | [NH]C(=O)C1CCCC(Br)C1 + hydrogen atom, [H] | 112.5 |
| C-H | NC(=O)C1[CH]CCC(Br)C1 + hydrogen atom, [H] | 99.9 |
| C-H | NC(=O)C1C[CH]CC(Br)C1 + hydrogen atom, [H] | 99.4 |
| C-N | amino radical, [NH2] + O=[C]C1CCCC(Br)C1 | 99.3 |
| C-H | NC(=O)C1CCC[C](Br)C1 + hydrogen atom, [H] | 98.0 |
| C-H | NC(=O)C1[CH]C(Br)CCC1 + hydrogen atom, [H] | 96.8 |
| C-H | NC(=O)[C]1CCCC(Br)C1 + hydrogen atom, [H] | 93.1 |
| C-C | N[C]=O + BrC1C[CH]CCC1 | 86.4 |
| C-Br | NC(=O)C1C[CH]CCC1 + bromine atom, [Br] | 72.3 |